## Isomers (calculated, isolated molecules, 298.15 K)

### C11H16F3NO (±0.3 kcal/mol)

{"isomer": "FC(F)(F)[C@@]12COCC[C@H]1[C@@H]1CCC[C@H]1N2", "delta_h_relative_to_the_lowest_isomer_listed_kcal_per_mol": 19.6}
{"isomer": "FC(F)(F)[C@@]12COCC[C@@H]1[C@@H]1CCC[C@H]1N2", "delta_h_relative_to_the_lowest_isomer_listed_kcal_per_mol": 12.4}
{"isomer": "FC(F)(F)[C@@]12COCC[C@H]1[C@@H]1CCC[C@@H]1N2", "delta_h_relative_to_the_lowest_isomer_listed_kcal_per_mol": 4.1}
{"isomer": "FC(F)(F)[C@@]12COCC[C@@H]1[C@H]1CCC[C@H]1N2", "delta_h_relative_to_the_lowest_isomer_listed_kcal_per_mol": 0.0}

### C11H9ClN2 (±0.6 kcal/mol)

{"isomer": "N#CC/N=C/C=C/c1ccc(Cl)cc1", "delta_h_relative_to_the_lowest_isomer_listed_kcal_per_mol": 38.3}
{"isomer": "N#CC[C@@H](C#N)Cc1ccc(Cl)cc1", "delta_h_relative_to_the_lowest_isomer_listed_kcal_per_mol": 18.0}
{"isomer": "N#Cc1ccc([C@@H](C#N)CCCl)cc1", "delta_h_relative_to_the_lowest_isomer_listed_kcal_per_mol": 17.2}
{"isomer": "N#CCC[C@@H](Cl)c1ccc(C#N)cc1", "delta_h_relative_to_the_lowest_isomer_listed_kcal_per_mol": 15.6}
{"isomer": "ClCc1cccnc1-c1ccncc1", "delta_h_relative_to_the_lowest_isomer_listed_kcal_per_mol": 13.8}
{"isomer": "ClCc1ncccc1-c1ccncc1", "delta_h_relative_to_the_lowest_isomer_listed_kcal_per_mol": 13.3}
{"isomer": "Nc1ccc(-c2ncccc2Cl)cc1", "delta_h_relative_to_the_lowest_isomer_listed_kcal_per_mol": 7.6}
{"isomer": "Nc1ncccc1-c1ccc(Cl)cc1", "delta_h_relative_to_the_lowest_isomer_listed_kcal_per_mol": 0.0}